## Conformers (calculated, isolated molecules, atoms numbered as in the SMILES, hydrogens last, ±0.4 kJ/mol)

### N#C[C@@H](N)C(=O)NCCN

{"conformer": "1", "shape": "C2-C3-N4-H12 -72°; C2-C3-C5-O6 38°; C3-C5-N7-C8 -176°; C5-N7-C8-C9 141°; N7-C8-C9-N10 57°", "relative_energy_kj_per_mol": 0.0}
{"conformer": "2", "shape": "C2-C3-N4-H12 -67°; C2-C3-C5-O6 28°; C3-C5-N7-C8 166°; C5-N7-C8-C9 -89°; N7-C8-C9-N10 48°; hydrogen bond N7-H···N4 2.16 Å", "relative_energy_kj_per_mol": 2.6}
{"conformer": "3", "shape": "C2-C3-N4-H12 44°; C2-C3-C5-O6 39°; C3-C5-N7-C8 -177°; C5-N7-C8-C9 84°; N7-C8-C9-N10 60°", "relative_energy_kj_per_mol": 3.5}
{"conformer": "4", "shape": "C2-C3-N4-H12 -77°; C2-C3-C5-O6 40°; C3-C5-N7-C8 -176°; C5-N7-C8-C9 -100°; N7-C8-C9-N10 61°; hydrogen bond N7-H···N4 2.16 Å", "relative_energy_kj_per_mol": 4.1}
{"conformer": "5", "shape": "C2-C3-N4-H12 -42°; C2-C3-C5-O6 82°; C3-C5-N7-C8 -175°; C5-N7-C8-C9 86°; N7-C8-C9-N10 62°", "relative_energy_kj_per_mol": 5.3}

### N#C[C@@H](N)C(=O)NCCO

{"conformer": "1", "shape": "C2-C3-N4-H12 42°; C2-C3-C5-O6 39°; C3-C5-N7-C8 -172°; C5-N7-C8-C9 -62°; N7-C8-C9-O10 87°; hydrogen bond N7-H···N4 2.15 Å; hydrogen bond O10-H···O6 1.89 Å", "relative_energy_kj_per_mol": 0.0}
{"conformer": "2", "shape": "C2-C3-N4-H12 -76°; C2-C3-C5-O6 38°; C3-C5-N7-C8 180°; C5-N7-C8-C9 60°; N7-C8-C9-O10 -87°; hydrogen bond N7-H···N4 2.15 Å; hydrogen bond O10-H···O6 1.88 Å", "relative_energy_kj_per_mol": 0.1}
{"conformer": "3", "shape": "C2-C3-N4-H12 -75°; C2-C3-C5-O6 37°; C3-C5-N7-C8 178°; C5-N7-C8-C9 -89°; N7-C8-C9-O10 -63°", "relative_energy_kj_per_mol": 2.3}
{"conformer": "4", "shape": "C2-C3-N4-H12 46°; C2-C3-C5-O6 35°; C3-C5-N7-C8 176°; C5-N7-C8-C9 -91°; N7-C8-C9-O10 -59°", "relative_energy_kj_per_mol": 5.7}
{"conformer": "5", "shape": "C2-C3-N4-H12 -75°; C2-C3-C5-O6 38°; C3-C5-N7-C8 -177°; C5-N7-C8-C9 -82°; N7-C8-C9-O10 179°", "relative_energy_kj_per_mol": 7.8}

### N#C[C@@H](N)C(=O)NCF

{"conformer": "1", "shape": "C2-C3-N4-H11 46°; C2-C3-C5-O6 32°; C3-C5-N7-C8 176°; C5-N7-C8-F9 -92°", "relative_energy_kj_per_mol": 0.0}
{"conformer": "2", "shape": "C2-C3-N4-H11 -160°; C2-C3-C5-O6 84°; C3-C5-N7-C8 -176°; C5-N7-C8-F9 91°", "relative_energy_kj_per_mol": 2.4}
{"conformer": "3", "shape": "C2-C3-N4-H11 162°; C2-C3-C5-O6 -161°; C3-C5-N7-C8 173°; C5-N7-C8-F9 -92°", "relative_energy_kj_per_mol": 3.0}
{"conformer": "4", "shape": "C2-C3-N4-H11 -170°; C2-C3-C5-O6 -112°; C3-C5-N7-C8 11°; C5-N7-C8-F9 73°", "relative_energy_kj_per_mol": 11.0}

### N#CC[C@@H](N)C(=O)NCC(=O)O

{"conformer": "1", "shape": "C2-C3-C4-N5 -53°; C3-C4-N5-H16 -74°; C3-C4-C6-O7 38°; C4-C6-N8-C9 -169°; C6-N8-C9-C10 77°", "relative_energy_kj_per_mol": 0.0}
{"conformer": "2", "shape": "C2-C3-C4-N5 62°; C3-C4-N5-H16 -46°; C3-C4-C6-O7 70°; C4-C6-N8-C9 177°; C6-N8-C9-C10 -180°", "relative_energy_kj_per_mol": 0.9}
{"conformer": "3", "shape": "C2-C3-C4-N5 57°; C3-C4-N5-H16 -70°; C3-C4-C6-O7 26°; C4-C6-N8-C9 174°; C6-N8-C9-C10 -75°", "relative_energy_kj_per_mol": 4.4}
{"conformer": "4", "shape": "C2-C3-C4-N5 58°; C3-C4-N5-H16 47°; C3-C4-C6-O7 35°; C4-C6-N8-C9 -171°; C6-N8-C9-C10 79°", "relative_energy_kj_per_mol": 5.3}
{"conformer": "5", "shape": "C2-C3-C4-N5 60°; C3-C4-N5-H16 -48°; C3-C4-C6-O7 72°; C4-C6-N8-C9 168°; C6-N8-C9-C10 -79°", "relative_energy_kj_per_mol": 6.3}

### N#CC[C@@H](N)C(=O)NC[C@@H]1CO1

{"conformer": "1", "shape": "C2-C3-C4-N5 59°; C3-C4-N5-H16 -70°; C3-C4-C6-O7 30°; C4-C6-N8-C9 -179°; C6-N8-C9-C10 -98°", "relative_energy_kj_per_mol": 0.0}
{"conformer": "2", "shape": "C2-C3-C4-N5 59°; C3-C4-N5-H16 -70°; C3-C4-C6-O7 34°; C4-C6-N8-C9 -174°; C6-N8-C9-C10 83°", "relative_energy_kj_per_mol": 1.3}
{"conformer": "3", "shape": "C2-C3-C4-N5 62°; C3-C4-N5-H16 -47°; C3-C4-C6-O7 73°; C4-C6-N8-C9 -177°; C6-N8-C9-C10 95°", "relative_energy_kj_per_mol": 3.6}
{"conformer": "4", "shape": "C2-C3-C4-N5 -52°; C3-C4-N5-H16 44°; C3-C4-C6-O7 37°; C4-C6-N8-C9 -178°; C6-N8-C9-C10 84°", "relative_energy_kj_per_mol": 4.2}
{"conformer": "5", "shape": "C2-C3-C4-N5 -62°; C3-C4-N5-H16 61°; C3-C4-C6-O7 56°; C4-C6-N8-C9 175°; C6-N8-C9-C10 -130°", "relative_energy_kj_per_mol": 4.9}

### N#CC[C@@H](N)C(=O)NC[C@H]1CO1

{"conformer": "1", "shape": "C2-C3-C4-N5 59°; C3-C4-N5-H16 -72°; C3-C4-C6-O7 35°; C4-C6-N8-C9 -174°; C6-N8-C9-C10 100°", "relative_energy_kj_per_mol": 0.0}
{"conformer": "2", "shape": "C2-C3-C4-N5 -53°; C3-C4-N5-H16 -74°; C3-C4-C6-O7 39°; C4-C6-N8-C9 -176°; C6-N8-C9-C10 100°", "relative_energy_kj_per_mol": 0.7}
{"conformer": "3", "shape": "C2-C3-C4-N5 -54°; C3-C4-N5-H16 45°; C3-C4-C6-O7 37°; C4-C6-N8-C9 178°; C6-N8-C9-C10 -113°", "relative_energy_kj_per_mol": 1.4}
{"conformer": "4", "shape": "C2-C3-C4-N5 58°; C3-C4-N5-H16 48°; C3-C4-C6-O7 34°; C4-C6-N8-C9 -176°; C6-N8-C9-C10 82°", "relative_energy_kj_per_mol": 5.4}
{"conformer": "5", "shape": "C2-C3-C4-N5 -53°; C3-C4-N5-H16 44°; C3-C4-C6-O7 38°; C4-C6-N8-C9 -178°; C6-N8-C9-C10 81°", "relative_energy_kj_per_mol": 6.4}